Bond dissociation enthalpy by substituent (calculated, gas phase, 298.15 K, machine-learned potential, ±0.02 eV)

substituent: molecule, product, bond dissociation enthalpy (eV)
methoxy: COCCc1cccc(F)c1, [CH2]COC + Fc1c[c]ccc1, 4.506
aminomethyl: NCCCc1cccc(F)c1, [CH2]CCN + Fc1c[c]ccc1, 4.503
hydroxy: OCCc1cccc(F)c1, [CH2]CO + Fc1c[c]ccc1, 4.523
tert-butyl: CC(C)(C)CCc1cccc(F)c1, [CH2]CC(C)(C)C + Fc1c[c]ccc1, 4.454
formyl: O=CCCc1cccc(F)c1, [CH2]CC=O + Fc1c[c]ccc1, 4.459
mercapto: Fc1cccc(CCS)c1, Fc1c[c]ccc1 + [CH2]CS, 4.458
cyclopropyl: Fc1cccc(CCC2CC2)c1, Fc1c[c]ccc1 + [CH2]CC1CC1, 4.489
nitro: O=[N+]([O-])CCc1cccc(F)c1, [CH2]C[N+](=O)[O-] + Fc1c[c]ccc1, 4.519
acetamido: CC(=O)NCCc1cccc(F)c1, [CH2]CNC(C)=O + Fc1c[c]ccc1, 4.549
ethyl: CCCCc1cccc(F)c1, [CH2]CCC + Fc1c[c]ccc1, 4.473
dimethylamino: CN(C)CCc1cccc(F)c1, [CH2]CN(C)C + Fc1c[c]ccc1, 4.457
vinyl: C=CCCc1cccc(F)c1, [CH2]CC=C + Fc1c[c]ccc1, 4.481